**Calculated proton affinities (isolated molecules, 298.15 K, from a machine-learned potential, ±0.5 kcal/mol)**

CC(C)CN(C)C(=O)CC1CC1

ion formed,atom,proton affinity (kcal/mol)
CC(C)CN(C)C(=[OH+])CC1CC1,O,228.2

CC(C)CN(C)C(=O)CCN

ion formed,atom,proton affinity (kcal/mol)
CC(C)CN(C)C(=[OH+])CCN,O,235.7
CC(C)CN(C)C(=O)CC[NH3+],N,235.4

CC(C)CN(C)C(=O)CCO

ion formed,atom,proton affinity (kcal/mol)
CC(C)CN(C)C(=[OH+])CCO,O,226.2